## Calculated conformers of C#CCC(OC)(OC)c1cccs1 (gas phase, atoms numbered as in the SMILES, hydrogens last, ±0.4 kJ/mol)

conformer: shape | relative energy (kJ/mol)
- 1: C2-C3-C4-O5 -54°; C3-C4-O5-C6 -53°; C3-C4-O7-C8 178°; C3-C4-C9-C10 69° | 0.00
- 2: C2-C3-C4-O5 -177°; C3-C4-O5-C6 -58°; C3-C4-O7-C8 176°; C3-C4-C9-C10 77° | 6.20
- 3: C2-C3-C4-O5 77°; C3-C4-O5-C6 -60°; C3-C4-O7-C8 -180°; C3-C4-C9-C10 -109° | 10.47
- 4: C2-C3-C4-O5 65°; C3-C4-O5-C6 -177°; C3-C4-O7-C8 -48°; C3-C4-C9-C10 139° | 16.96